**Geometry, computed (gas phase, Å, at the energy minimum)**

**C#C[C@H]1CC[C@@]2(/N=N/c3cncnn3)CC[C@H](S(N)(=O)=O)S[C@@H]12, C13H16N6O2S2**

Rotational constants (GHz): 0.357, 0.139, 0.117

39
C13H16N6O2S2
H -1.321 0.397 -0.874
C -0.282 2.522 -3.954
O -2.982 2.016 3.122
N 0.924 -3.638 -1.480
C 1.174 -4.453 0.746
H 0.918 2.058 2.266
S -2.707 1.943 1.720
N 0.375 -1.315 -0.221
H -0.970 3.456 1.876
H 0.858 -0.400 2.265
H -3.828 2.967 0.081
H 2.679 -0.184 0.107
C 1.959 0.611 -0.074
S -0.599 2.616 -0.271
C -1.003 2.443 1.475
C 1.939 1.100 -1.536
C 1.074 -3.417 -0.184
C 0.497 0.850 -2.033
H -0.391 1.481 3.285
O -2.930 0.730 0.995
H -4.272 3.492 1.626
C 0.109 0.142 1.685
N 1.227 -2.074 0.264
H 2.164 2.163 -1.591
H 2.198 1.432 0.600
H -0.833 -0.400 1.780
N 0.821 -4.904 -1.885
C 0.872 -5.862 -0.967
H -0.590 3.192 -4.717
H 2.655 0.575 -2.164
C -0.045 1.546 2.253
C 0.538 0.103 0.221
N -3.527 3.177 1.021
H 0.426 -0.176 -2.406
C -0.355 0.880 -0.752
N 1.055 -5.707 0.353
H 1.340 -4.249 1.795
C 0.064 1.757 -3.088
H 0.768 -6.870 -1.338

**C#C[C@H]1CC[C@@]2(/N=N/c3cncnn3)CC[C@@H](S(N)(=O)=O)S[C@@H]12, C13H16N6O2S2**

Rotational constants (GHz): 0.414, 0.119, 0.105

39
C13H16N6O2S2
H 1.267 -2.428 4.791
N -1.436 1.061 -0.049
O 3.580 -3.404 -1.117
C 1.865 -1.456 -1.323
C 0.085 -0.109 2.127
N -2.246 0.156 -0.315
C 0.820 1.667 0.591
C -6.101 1.226 -0.200
C 0.874 1.221 2.066
C 0.175 -0.665 0.693
C 1.662 -0.088 -1.952
O 3.427 -2.148 -3.266
C 0.926 -1.763 4.037
H -0.479 -0.207 -2.054
H -3.319 2.337 1.015
H 1.127 -2.172 -1.697
H 5.056 -1.440 -0.530
N -4.451 -0.192 -0.882
H 1.900 1.046 2.381
H 0.150 1.434 -2.112
C -4.023 1.725 0.470
H 1.823 1.710 0.174
H -0.970 0.113 2.305
N 4.533 -1.103 -1.324
C 0.278 0.460 -1.635
C 0.536 -1.019 3.172
C -3.602 0.596 -0.243
N -5.742 0.137 -0.870
S 1.814 -1.421 0.486
H 5.116 -0.793 -2.088
H -7.156 1.458 -0.217
H 1.765 -0.181 -3.034
S 3.414 -2.186 -1.838
H 0.439 1.952 2.744
H 0.357 2.643 0.460
C -0.012 0.609 -0.143
N -5.302 2.048 0.495
H -0.593 -1.406 0.478
H 2.446 0.582 -1.597

**O=CC[C@H](C[C@H]1CO1)C(F)F, C7H10F2O2**

Rotational constants (GHz): 1.629, 0.751, 0.602

21
C7H10F2O2
F 0.117 0.034 3.112
C 0.299 2.229 -1.840
C 0.629 -1.894 -0.830
H -1.485 1.878 -0.627
F -0.435 -2.001 2.539
H -0.163 3.018 -2.418
C -0.457 1.562 -0.784
H 1.252 -1.121 1.951
C 0.228 0.929 0.389
C -0.491 -0.332 0.875
H 0.496 -2.511 -1.735
H -1.495 -0.057 1.212
H -1.272 -1.022 -1.021
O 1.737 -1.682 -0.395
O -0.253 0.926 -2.055
H 0.264 1.652 1.205
C -0.646 -1.396 -0.211
H -1.162 -2.273 0.191
H 1.254 0.686 0.110
H 1.379 2.255 -1.770
C 0.204 -0.878 2.103

**O=CC[C@H](C[C@@H]1CO1)C(F)F, C7H10F2O2**

Rotational constants (GHz): 1.218, 0.836, 0.567

21
C7H10F2O2
H -1.957 -2.935 1.588
C -1.625 -1.141 0.343
F -1.908 1.458 -0.693
O 1.682 1.873 -0.887
F -1.864 -0.044 -2.281
C -1.179 -2.412 1.006
H 0.038 -1.146 -0.997
O -0.066 -2.873 0.925
H 0.724 -0.460 1.359
H -2.082 -0.500 1.102
C 2.469 1.877 0.308
H -2.436 -1.409 -0.340
H 2.070 2.484 1.111
H -0.342 1.182 -1.886
C -0.507 -0.416 -0.394
H 3.537 1.940 0.147
H 0.000 1.119 1.038
H 2.315 -0.119 -0.568
C 1.745 0.676 -0.097
C -1.088 0.593 -1.358
C 0.473 0.252 0.573